# Computed binding of pairs of molecules (isolated molecules, best geometry found, against the relaxed molecules far apart, ±0.004 eV)

pair                                                energy gained on contact (eV)  closest contact
ClC1=CC1 with Cl (hydrogen chloride)                0.120                          Cl···H 2.54 Å
OO (hydrogen peroxide) with OCCO (ethylene glycol)  0.386                          H···O 1.82 Å

9
ClC1=CC1 and Cl, energy gained on contact 0.120 eV
Cl -0.212 1.932 0.766
C 0.027 0.269 0.578
C 0.067 -0.752 -0.207
C 0.341 -1.000 1.280
H -0.016 -1.198 -1.178
H -0.425 -1.478 1.881
H 1.359 -1.193 1.601
Cl -0.615 1.520 -2.970
H -0.527 1.900 -1.752

14
OO and OCCO, energy gained on contact 0.386 eV
O -0.893 -1.193 -1.988
O -1.901 -0.251 -1.529
H -0.438 -1.369 -1.143
H -2.695 -0.779 -1.656
O 1.940 0.904 0.459
C 0.524 1.073 0.424
C -0.053 -0.122 1.137
O 0.350 -1.328 0.494
H 2.335 1.463 -0.211
H 0.159 1.099 -0.604
H 0.227 1.991 0.937
H -1.138 -0.092 1.102
H 0.277 -0.130 2.178
H 1.306 -1.265 0.400